**Geometry and vibrations, calculated (gas phase, Å, at the energy minimum)**

C#CC1(NC(=O)N[C@H](Sc2nnsn2)C(F)F)CCCCC1, C12H15F2N5OS2

37
C#CC1(NC(=O)N[C@H](Sc2nnsn2)C(F)F)CCCCC1 C12H15F2N5OS2
C -2.7009 -2.8176 -0.2660
C -2.1347 -1.8293 0.1283
C -1.4224 -0.6333 0.6046
N -0.1352 -0.6384 -0.1085
C 0.8491 0.2794 0.1072
O 0.7335 1.2806 0.7887
N 2.0417 -0.0385 -0.5370
C 3.0522 0.9612 -0.5883
S 2.9368 2.1231 -2.0041
C 2.9694 1.0152 -3.3415
N 2.9261 1.5680 -4.6050
N 2.9461 0.6543 -5.5131
S 3.0156 -0.8380 -4.8028
N 3.0183 -0.3024 -3.2665
C 4.4406 0.3445 -0.4824
F 5.3658 1.3301 -0.4316
F 4.5183 -0.3405 0.6822
C -2.2297 0.6253 0.2449
C -3.5483 0.6837 1.0079
C -3.3195 0.6032 2.5135
C -2.5477 -0.6604 2.8769
C -1.2215 -0.7239 2.1278
H -3.2135 -3.6815 -0.6104
H 0.1352 -1.5212 -0.5064
H 2.0008 -0.6552 -1.3331
H 2.9119 1.6178 0.2708
H 4.6892 -0.3303 -1.2989
H -2.3987 0.6318 -0.8323
H -1.6125 1.4871 0.4970
H -4.1907 -0.1429 0.6930
H -4.0688 1.6069 0.7514
H -2.7501 1.4788 2.8380
H -4.2739 0.6273 3.0406
H -2.3552 -0.6956 3.9497
H -3.1505 -1.5385 2.6310
H -0.5902 0.1158 2.4183
H -0.6860 -1.6467 2.3562

Frequencies (harmonic, cm-1): 13, 23, 36, 49, 53, 65, 72, 102, 109, 115, 146, 152, 170, 225, 236, 252, 263, 286, 322, 324, 345, 377, 385, 413, 422, 441, 452, 493, 505, 522, 535, 558, 579, 599, 629, 644, 655, 676, 718, 729, 763, 776, 800, 801, 811, 846, 863, 868, 926, 959, 971, 981, 1006, 1044, 1061, 1084, 1107, 1112, 1122, 1134, 1149, 1160, 1168, 1198, 1212, 1231, 1246, 1269, 1284, 1295, 1306, 1309, 1339, 1352, 1375, 1389, 1392, 1394, 1396, 1424, 1433, 1490, 1491, 1496, 1501, 1513, 1517, 1549, 1762, 2171, 3025, 3033, 3033, 3050, 3057, 3081, 3082, 3087, 3100, 3110, 3117, 3124, 3459, 3593, 3628
Zero-point energy: 730 kJ/mol
Entropy at 298.15 K (vibrations below 60 cm^-1 counted as 60): 646.0 J/(mol K)
Rotational constants (GHz): 0.374, 0.125, 0.109

COc1cncc([N+](=O)[O-])c1, C6H6N2O3

17
COc1cncc([N+](=O)[O-])c1 C6H6N2O3
C -1.6468 -0.4360 2.1966
O -0.6929 -1.3114 1.6153
C -0.0223 -0.8462 0.5415
C 0.9116 -1.7230 -0.0324
N 1.6508 -1.4239 -1.0902
C 1.5012 -0.2138 -1.6441
C 0.6012 0.6976 -1.1285
N 0.4662 2.0148 -1.7581
O -0.3388 2.7938 -1.2674
O 1.1659 2.2504 -2.7301
C -0.1872 0.4083 -0.0217
H -2.0825 -0.9800 3.0266
H -2.4252 -0.1766 1.4781
H -1.1687 0.4731 2.5632
H 1.0417 -2.7031 0.4074
H 2.1040 0.0289 -2.5047
H -0.8782 1.1472 0.3484

Frequencies (harmonic, cm-1): 46, 100, 160, 167, 217, 277, 297, 391, 449, 453, 506, 537, 596, 672, 703, 762, 818, 908, 921, 955, 970, 1033, 1076, 1122, 1181, 1183, 1216, 1270, 1303, 1354, 1385, 1461, 1474, 1502, 1509, 1516, 1589, 1625, 1656, 3030, 3102, 3172, 3186, 3231, 3249
Zero-point energy: 325 kJ/mol
Entropy at 298.15 K (vibrations below 60 cm^-1 counted as 60): 399.4 J/(mol K)
Rotational constants (GHz): 1.978, 0.819, 0.581

Cc1cnc(S(=O)(=O)[C@H]2CCSCCCN2B(O)O)cn1, C11H18BN3O4S2

39
Cc1cnc(S(=O)(=O)[C@H]2CCSCCCN2B(O)O)cn1 C11H18BN3O4S2
C 2.4375 -4.9916 -0.8721
C 1.9282 -3.6028 -1.0857
C 2.4896 -2.5068 -0.4205
N 2.0830 -1.2598 -0.6368
C 1.0903 -1.1148 -1.5111
S 0.6150 0.5498 -1.9358
O -0.6245 0.4378 -2.6520
O 1.7480 1.1819 -2.5461
C 0.3178 1.3537 -0.3294
C 0.0185 2.8183 -0.6594
C -0.2399 3.6752 0.5805
S -1.9667 3.9425 1.0463
C -2.3729 2.4611 2.0033
C -2.9575 1.3049 1.2098
C -2.0609 0.7735 0.0941
N -0.6421 0.6403 0.4600
B -0.2318 -0.1851 1.5521
O 1.0728 -0.4295 1.9002
O -1.2112 -0.7486 2.3291
C 0.4912 -2.1912 -2.1501
N 0.9177 -3.4383 -1.9431
H 3.0461 -5.2957 -1.7234
H 1.6026 -5.6837 -0.7986
H 3.0454 -5.0580 0.0271
H 3.2799 -2.6464 0.3051
H 1.2910 1.3125 0.1604
H -0.8211 2.9013 -1.3485
H 0.8945 3.1997 -1.1849
H 0.1288 4.6827 0.3914
H 0.3010 3.2943 1.4487
H -1.4779 2.1586 2.5467
H -3.0982 2.7958 2.7443
H -3.1892 0.5040 1.9096
H -3.8946 1.6222 0.7482
H -2.4436 -0.1912 -0.2412
H -2.1192 1.4391 -0.7617
H 1.7038 -0.3557 1.1772
H -0.8182 -1.3116 2.9976
H -0.3333 -2.0384 -2.8311

Frequencies (harmonic, cm-1): 20, 33, 54, 57, 72, 85, 97, 134, 146, 151, 157, 188, 198, 237, 241, 259, 270, 298, 314, 321, 351, 364, 406, 410, 413, 428, 454, 506, 518, 521, 554, 569, 591, 613, 646, 658, 668, 681, 694, 735, 754, 773, 786, 857, 865, 892, 917, 929, 972, 973, 1012, 1019, 1032, 1040, 1049, 1063, 1065, 1078, 1104, 1141, 1145, 1174, 1187, 1202, 1207, 1211, 1255, 1273, 1275, 1280, 1313, 1318, 1329, 1332, 1348, 1370, 1374, 1389, 1398, 1410, 1420, 1420, 1455, 1464, 1470, 1485, 1486, 1494, 1498, 1501, 1535, 1575, 1615, 3043, 3049, 3053, 3058, 3061, 3063, 3084, 3103, 3107, 3111, 3113, 3126, 3143, 3151, 3187, 3214, 3771, 3876
Zero-point energy: 813 kJ/mol
Entropy at 298.15 K (vibrations below 60 cm^-1 counted as 60): 622.3 J/(mol K)
Rotational constants (GHz): 0.508, 0.180, 0.156

C[P@](CS(N)(=O)=O)c1ccncn1, C6H10N3O2PS

23
C[P@](CS(N)(=O)=O)c1ccncn1 C6H10N3O2PS
C -0.7977 1.9066 1.2843
P 0.4315 0.5843 1.5992
C 1.6644 0.7657 0.2335
S 1.0357 1.3177 -1.3254
N 2.3014 1.0517 -2.3429
O 0.8542 2.7342 -1.2516
O -0.0404 0.4557 -1.7038
C -0.4400 -0.8943 0.9639
C -1.8249 -1.0192 0.9290
C -2.3377 -2.2366 0.5087
N -1.5614 -3.2592 0.1453
C -0.2504 -3.0330 0.2178
N 0.3546 -1.9166 0.6150
H -1.2850 1.8226 0.3148
H -0.2902 2.8679 1.3407
H -1.5419 1.8715 2.0790
H 2.0941 -0.2256 0.0881
H 2.4487 1.4638 0.5194
H 2.5655 1.9049 -2.8136
H 2.1105 0.2937 -2.9822
H -2.4807 -0.2060 1.2008
H -3.4063 -2.4000 0.4549
H 0.3960 -3.8498 -0.0749

Frequencies (harmonic, cm-1): 43, 51, 54, 131, 151, 162, 194, 222, 232, 257, 312, 335, 358, 365, 393, 415, 484, 518, 566, 621, 671, 682, 730, 747, 774, 785, 809, 843, 897, 906, 930, 980, 1005, 1018, 1084, 1102, 1149, 1169, 1184, 1185, 1208, 1219, 1316, 1334, 1401, 1416, 1418, 1466, 1480, 1487, 1582, 1589, 1613, 3043, 3074, 3133, 3144, 3144, 3176, 3188, 3214, 3536, 3651
Zero-point energy: 451 kJ/mol
Entropy at 298.15 K (vibrations below 60 cm^-1 counted as 60): 482.0 J/(mol K)
Rotational constants (GHz): 1.115, 0.463, 0.402

O=C[C@H]1C[C@H](S)C(=O)O1, C5H6O3S

15
O=C[C@H]1C[C@H](S)C(=O)O1 C5H6O3S
O 2.3952 -1.2771 -1.5696
C 1.5643 -0.4231 -1.7456
C 0.3098 -0.3425 -0.9097
C 0.5248 -0.6342 0.5737
C -0.5450 0.2353 1.2173
S -2.1089 -0.6924 1.2995
C -0.7154 1.3688 0.2224
O -1.2266 2.4315 0.4037
O -0.1969 0.9973 -0.9783
H 1.6638 0.3432 -2.5314
H -0.4389 -1.0127 -1.3411
H 0.4365 -1.6923 0.8035
H 1.5158 -0.2991 0.8773
H -0.2838 0.6213 2.1970
H -2.8947 0.3759 1.4814

Frequencies (harmonic, cm-1): 33, 88, 126, 165, 208, 267, 289, 396, 482, 526, 638, 677, 720, 778, 849, 895, 907, 936, 1029, 1068, 1095, 1117, 1204, 1210, 1254, 1273, 1323, 1340, 1380, 1406, 1499, 1785, 1854, 2700, 2971, 3044, 3079, 3134, 3144
Zero-point energy: 280 kJ/mol
Entropy at 298.15 K (vibrations below 60 cm^-1 counted as 60): 392.6 J/(mol K)
Rotational constants (GHz): 2.396, 0.982, 0.772

O=C[C@H]1C[C@@H](S)C(=O)O1, C5H6O3S

15
O=C[C@H]1C[C@@H](S)C(=O)O1 C5H6O3S
O -1.7373 1.5854 1.5593
C -0.7392 0.9135 1.5951
C -0.6697 -0.4432 0.9133
C -0.9743 -0.3792 -0.5852
C 0.4140 -0.1926 -1.1777
S 0.8258 1.5803 -1.2142
C 1.3203 -0.8534 -0.1547
O 2.4504 -1.2083 -0.2990
O 0.6545 -0.9756 1.0244
H 0.1680 1.2206 2.1402
H -1.3410 -1.1163 1.4444
H -1.6748 0.4210 -0.8129
H -1.3947 -1.3242 -0.9237
H 0.5511 -0.6347 -2.1585
H 2.1466 1.4069 -1.3507

Frequencies (harmonic, cm-1): 72, 98, 125, 184, 243, 292, 314, 399, 473, 528, 652, 694, 746, 775, 856, 875, 906, 948, 1036, 1042, 1087, 1108, 1177, 1205, 1252, 1257, 1322, 1347, 1356, 1401, 1500, 1785, 1853, 2697, 2973, 3079, 3097, 3136, 3140
Zero-point energy: 281 kJ/mol
Entropy at 298.15 K (vibrations below 60 cm^-1 counted as 60): 385.8 J/(mol K)
Rotational constants (GHz): 1.962, 1.294, 0.972